Geometry, computed (isolated molecules, Å, at the energy minimum)

NCCSC(=O)CCN, C5H12N2OS:

Rotational constants (GHz): 2.771, 0.691, 0.634

21
NCCSC(=O)CCN C5H12N2OS
H -0.782 1.636 -2.432
C 0.588 0.184 -2.792
H -0.291 1.592 -3.982
N -0.544 1.013 -3.193
O -0.271 0.946 -0.244
C -1.105 -0.398 2.161
H 0.312 -1.174 3.585
H 0.958 -0.336 -3.676
H -1.411 0.557 1.734
C 0.044 -0.210 3.151
H -0.324 0.414 3.968
H -0.720 -1.403 -2.165
C -0.248 -0.244 -0.455
C 0.143 -0.857 -1.781
H 0.933 -1.587 -1.591
H 1.020 1.253 2.129
H 1.423 0.755 -2.373
N 1.251 0.397 2.617
H -1.965 -0.860 2.645
H 1.663 -0.217 1.926
S -0.675 -1.461 0.768

NCCSC(=O)CCc1ccccc1, C11H15NOS:

Rotational constants (GHz): 0.780, 0.470, 0.364

29
NCCSC(=O)CCc1ccccc1 C11H15NOS
C -1.584 1.135 -1.732
C 0.554 -0.176 -1.920
C 3.041 -0.555 -0.690
H -0.700 0.416 -3.552
C -1.431 0.803 2.386
O -2.378 -0.343 -0.023
H -1.054 2.088 -1.743
H -1.382 -0.847 -2.532
H -0.052 -1.936 -0.859
H 4.000 -0.701 -0.215
C -0.444 -0.342 2.596
C 2.845 0.517 -1.555
H -0.730 -0.588 4.609
H 2.141 -2.276 0.225
S -1.069 1.751 0.895
C -0.803 0.075 -2.521
H -1.390 1.513 3.213
H -1.625 -1.593 3.696
H -0.462 -0.987 1.719
H -2.570 1.280 -2.175
H -2.448 0.425 2.293
C 1.609 0.703 -2.163
H 0.566 0.061 2.674
C -1.791 0.676 -0.307
H 3.653 1.206 -1.756
C 1.997 -1.440 -0.445
N -0.716 -1.156 3.772
H 1.461 1.541 -2.834
C 0.762 -1.250 -1.057

NCCSC(=O)COc1ccccc1, C10H13NO2S:

Rotational constants (GHz): 0.919, 0.447, 0.378

27
NCCSC(=O)COc1ccccc1 C10H13NO2S
C 2.188 0.948 -0.804
C -2.530 0.224 -2.304
C -1.952 1.095 -1.393
C 1.230 -1.177 2.631
C -1.719 -0.664 -3.007
S 1.567 -1.160 0.858
O 1.925 1.382 1.528
H 1.739 -0.313 3.057
H -1.003 0.011 1.429
H 1.903 1.992 -0.940
H -0.508 0.871 2.715
H 0.294 -1.367 -3.331
N -0.987 0.021 2.442
H -2.156 -1.349 -3.720
H -3.598 0.233 -2.464
H -0.745 -2.031 2.534
H -0.154 1.780 -0.456
H 3.261 0.854 -0.959
H -2.569 1.786 -0.836
C -0.267 -1.139 2.938
C -0.574 1.092 -1.174
O 1.583 0.098 -1.745
C -0.350 -0.682 -2.800
H -0.381 -1.182 4.023
C 1.892 0.563 0.641
C 0.222 0.198 -1.883
H 1.688 -2.085 3.024